**Computed heats of reaction (isolated molecules, 298.15 K, from a machine-learned potential, ±0.9 kcal/mol)**

reaction,heat of reaction (kcal/mol)
Sc1ccc(-c2ccccc2)nc1 + O[N+](=O)[O-] -> O=[N+]([O-])c1cc(S)cnc1-c1ccccc1 + O,-23.0
Sc1ccc(-c2ccccc2)nc1 + ClCl -> Sc1ccc(-c2ccccc2)nc1Cl + Cl,-31.1
Sc1ccc(-c2ccccc2)nc1 + O[N+](=O)[O-] -> O=[N+]([O-])c1ccccc1-c1ccc(S)cn1 + O,-25.8
Sc1ccc(-c2ccccc2)nc1 + ClCl -> Sc1ccc(-c2ccc(Cl)cc2)nc1 + Cl,-29.6
CC(C)(C)C(CO)C1(F)CCCc2c[nH]cc21 + ClCl -> CC(C)(C)C(CO)C1(F)CCCc2c[nH]c(Cl)c21 + Cl,-26.5
CC(C)(C)C(CO)C1(F)CCCc2c[nH]cc21 -> CC(C)(C)C(C=O)C1(F)CCCc2c[nH]cc21 + [H][H],16.4
CC(C)(C)C(CO)C1(F)CCCc2c[nH]cc21 + ClCl -> CC(C)(C)C(CO)C1(F)CCC(Cl)c2c[nH]cc21 + Cl,-30.8
CC(C)(C)C(CO)C1(F)CCCc2c[nH]cc21 + O[N+](=O)[O-] -> CC(C)(C)C(CO)C1(F)CCCc2c1c[nH]c2[N+](=O)[O-] + O,-30.6
CC(C)(C)C(CO)C1(F)CCCc2c[nH]cc21 + O[N+](=O)[O-] -> CC(C)(C)C(CO)C1(F)CCCc2c[nH]c([N+](=O)[O-])c21 + O,-26.9
CC(C)(C)C(CO)C1(F)CCCc2c[nH]cc21 + ClCl -> CC(C)(C)C(CO)C1(F)CCCc2c1c[nH]c2Cl + Cl,-27.9
CC(C)(C)C(CO)C1(F)CCCc2c[nH]cc21 + ClCl -> CC(C)(C)C(CO)C1(F)c2c[nH]cc2CCC1Cl + Cl,-26.9
CC(C)(C)C(CO)C1(F)CCCc2c[nH]cc21 -> C=C(C(C)(C)C)C1(F)CCCc2c[nH]cc21 + O,6.2